Isomers (calculated, gas phase, 298.15 K):

C3H7NO (±0.011 eV):

isomer,enthalpy above the lowest of these (eV)
N[C@@H]1C[C@@H]1O,0.000
OC[C@@H]1CN1,0.159
C=NCOC,0.183
OCN1CC1,0.348

C11H22N6 (±0.03 eV):

isomer,enthalpy above the lowest of these (eV)
C[C@@H](c1nn[nH]c1CN)C1NCCCCCN1,0.000
CC(C)n1ncc(N[C@@H]2CCCC[C@@H]2NN)n1,0.108

C7H14OSi (±0.018 eV):

isomer,enthalpy above the lowest of these (eV)
CO[C@@H]1CCC=C[C@@H]1[SiH3],0.000
CO[C@@H]1C=CCC[C@@H]1[SiH3],0.084
C[Si](C)(C)[C@@H]1[C@@H]2[C@@H](O)[C@@H]21,0.345
C[Si](C)(C)[C@@H]1C=C1CO,0.624

C2H5N (±0.007 eV):

isomer,enthalpy above the lowest of these (eV)
CC=N,0.000
C=CN,0.111
C=NC,0.375
C1CN1,0.871

C6H11NO2S (±0.009 eV):

isomer,enthalpy above the lowest of these (eV)
CC(=O)O/C=C/N(C)CS,0.000
CC(=O)O/C=C\N(C)CS,0.009

C9H19NO2S2 (±0.01 eV):

isomer,enthalpy above the lowest of these (eV)
CCO[C@@H]1CCC[C@@H](OCN)S[C@H]1S,0.000
CCO[C@@H]1CCC[C@H](OCN)S[C@H]1S,0.051
CCO[C@@H]1CCC[C@H](OCN)S[C@@H]1S,0.067
CCO[C@@H]1CCC[C@@H](OCN)S[C@@H]1S,0.129

C13H15N3O2S (±0.013 eV):

isomer,enthalpy above the lowest of these (eV)
C=C[C@@]1(C#Cc2nnns2)CCC[C@@H](C(C)=O)[C@@H]1O,0.000
C=C[C@@]1(C#Cc2nnns2)CCC[C@H](C(C)=O)[C@@H]1O,0.109
C=C[C@@]1(C#Cc2nnns2)CCC[C@H](C(C)=O)[C@H]1O,0.118

C9H14O5S (±0.03 eV):

isomer,enthalpy above the lowest of these (eV)
O=C(O)OC[C@@H]1C[C@H]2OCC[C@@]2(O)CS1,0.000
CC(=O)O[C@@H]1CCC(=O)[C@H](S(C)(=O)=O)C1,0.142
CC(=O)O[C@@H]1C[C@H](S(C)(=O)=O)CCC1=O,0.229
COC(=O)[C@@H]1CCC(=O)[C@@H](S(C)(=O)=O)C1,0.356
COC(=O)[C@@H]1C[C@@H](S(C)(=O)=O)CCC1=O,0.395
COC(=O)[C@@H]1CSCO[C@H](C(=O)OC)C1,0.749
COC(CS(C)(=O)=O)(OC)c1ccco1,2.300